## Enthalpies of isomers of C12H15ClF2N2O2, computed (isolated molecules, 298.15 K, from a machine-learned potential, ±0.3 kcal/mol)

isomer	relative enthalpy (kcal/mol)
COc1cnc([C@H](C)[C@@]2(C(F)F)CO[C@@H](Cl)C2)nc1	0.0
COc1cnc([C@H](C)[C@]2(C(F)F)CO[C@H](Cl)C2)nc1	0.7
COc1cnc([C@H](C)[C@@]2(C(F)F)CO[C@H](Cl)C2)nc1	0.7
COc1cnc([C@H](C)[C@]2(C(F)F)CO[C@@H](Cl)C2)nc1	0.9